# Calculated electron affinities of radicals (gas phase, 298.15 K, machine-learned potential, ±0.5 kcal/mol)

radical: anion, electron affinity (kcal/mol)
CC(C)(C)C1CC[N]1: CC(C)(C)C1CC[N-]1, 17.5